Calculated positions (Å), relaxed molecules. Atoms in the order of the SMILES, hydrogens last

**COc1ccc(C[C@@H](CN)CCO)cc1**

Bonds of each atom but hydrogen, with their lengths:
C1: O2 1.413, H16 1.092, H17 1.092, H18 1.083
O2: C1 1.413, C3 1.359
C3: O2 1.359, C4 1.391, C15 1.397
C4: C3 1.391, C5 1.394, H19 1.080
C5: C4 1.394, C6 1.391, H20 1.083
C6: C5 1.391, C7 1.506, C14 1.400
C7: C6 1.506, C8 1.542, H21 1.093, H22 1.093
C8: C7 1.542, C9 1.533, C11 1.531, H23 1.096
C9: C8 1.533, N10 1.467, H24 1.097, H25 1.091
N10: C9 1.467, H26 1.012, H27 1.011
C11: C8 1.531, C12 1.525, H28 1.092, H29 1.094
C12: C11 1.525, O13 1.413, H30 1.092, H31 1.098
O13: C12 1.413, H32 0.974
C14: C6 1.400, C15 1.383, H33 1.082
C15: C3 1.397, C14 1.383, H34 1.081

Aromatic bonds: C3:C4, C3:C15, C4:C5, C5:C6, C6:C14, C14:C15

Angles: C1–O2–C3 117°, O2–C3–C4 125°, O2–C3–C15 116°, C4–C3–C15 119°, C3–C4–C5 119°, C4–C5–C6 122°, C5–C6–C7 121°, C5–C6–C14 117°, C7–C6–C14 122°, C6–C7–C8 116°, C7–C8–C9 113°, C7–C8–C11 112°, C9–C8–C11 114°, C8–C9–N10 113°, C8–C11–C12 115°, C11–C12–O13 114°, C6–C14–C15 121°, C3–C15–C14 120°

34
COc1ccc(C[C@@H](CN)CCO)cc1
C 1.440 -1.721 -4.546
O 1.963 -0.747 -3.666
C 1.115 -0.247 -2.729
C -0.214 -0.629 -2.581
C -0.990 -0.039 -1.584
C -0.473 0.919 -0.718
C -1.317 1.502 0.384
C -1.161 0.843 1.769
C -1.485 -0.655 1.751
N -0.336 -1.485 1.372
C 0.186 1.179 2.415
C 0.384 0.615 3.818
O 0.800 -0.735 3.837
C 0.862 1.299 -0.898
C 1.649 0.727 -1.881
H 0.607 -1.320 -5.127
H 1.108 -2.608 -4.003
H 2.250 -1.988 -5.214
H -0.658 -1.368 -3.231
H -2.025 -0.340 -1.484
H -2.367 1.430 0.090
H -1.092 2.567 0.487
H -1.933 1.301 2.397
H -2.357 -0.814 1.104
H -1.772 -0.962 2.758
H -0.021 -1.258 0.437
H -0.603 -2.460 1.365
H 1.013 0.838 1.789
H 0.259 2.269 2.469
H 1.151 1.197 4.333
H -0.547 0.731 4.389
H 0.592 -1.122 2.968
H 1.291 2.059 -0.258
H 2.680 1.023 -2.019

**C/N=C(/CN)COC**

Bonds of each atom but hydrogen, with their lengths:
C1: N2 1.454, H9 1.089, H10 1.091, H11 1.088
N2: C1 1.454, C3 1.270
C3: N2 1.270, C4 1.513, C6 1.521
C4: C3 1.513, N5 1.447, H12 1.096, H13 1.094
N5: C4 1.447, H14 1.013, H15 1.012
C6: C3 1.521, O7 1.410, H16 1.090, H17 1.098
O7: C6 1.410, C8 1.410
C8: O7 1.410, H18 1.094, H19 1.086, H20 1.095

Double bond: N2=C3

Angles: C1–N2–C3 120°, N2–C3–C4 119°, N2–C3–C6 126°, C4–C3–C6 115°, C3–C4–N5 117°, C3–C6–O7 114°, C6–O7–C8 112°

20
C/N=C(/CN)COC
C -2.133 0.217 -0.680
N -1.297 -0.356 0.362
C -0.069 -0.586 0.132
C 0.784 -1.189 1.227
N 0.111 -1.561 2.453
C 0.663 -0.292 -1.169
O 0.517 1.035 -1.623
C 1.060 1.969 -0.717
H -2.163 1.299 -0.561
H -1.796 0.002 -1.695
H -3.145 -0.159 -0.548
H 1.581 -0.473 1.457
H 1.296 -2.066 0.820
H -0.446 -0.773 2.761
H -0.570 -2.280 2.246
H 0.277 -0.933 -1.962
H 1.727 -0.526 -1.036
H 2.118 1.763 -0.527
H 0.964 2.949 -1.174
H 0.521 1.963 0.236

**CP(C)NC(=O)Nc1ccc(N)cc1**

Bonds of each atom but hydrogen, with their lengths:
C1: P2 1.827, H15 1.091, H16 1.088, H17 1.091
P2: C1 1.827, C3 1.827, N4 1.705
C3: P2 1.827, H18 1.091, H19 1.089, H20 1.090
N4: P2 1.705, C5 1.394, H21 1.010
C5: N4 1.394, O6 1.216, N7 1.363
O6: C5 1.216
N7: C5 1.363, C8 1.408, H22 1.007
C8: N7 1.408, C9 1.393, C14 1.395
C9: C8 1.393, C10 1.389, H23 1.077
C10: C9 1.389, C11 1.394, H24 1.083
C11: C10 1.394, N12 1.403, C13 1.393
N12: C11 1.403, H25 1.007, H26 1.006
C13: C11 1.393, C14 1.386, H27 1.082
C14: C8 1.395, C13 1.386, H28 1.082

Double bond: C5=O6
Aromatic bonds: C8:C9, C8:C14, C9:C10, C10:C11, C11:C13, C13:C14

Angles: C1–P2–C3 99°, C1–P2–N4 101°, C3–P2–N4 101°, P2–N4–C5 128°, N4–C5–O6 120°, N4–C5–N7 114°, O6–C5–N7 125°, C5–N7–C8 128°, N7–C8–C9 124°, N7–C8–C14 117°, C9–C8–C14 119°, C8–C9–C10 120°, C9–C10–C11 122°, C10–C11–N12 121°, C10–C11–C13 118°, N12–C11–C13 121°, C11–C13–C14 121°, C8–C14–C13 121°

28
CP(C)NC(=O)Nc1ccc(N)cc1
C 3.912 0.208 -2.046
P 2.922 0.691 -0.589
C 4.268 0.888 0.631
N 2.277 -0.817 -0.124
C 0.948 -1.137 0.151
O 0.644 -2.266 0.486
N 0.078 -0.097 0.009
C -1.313 -0.104 0.224
C -2.034 -1.218 0.649
C -3.407 -1.119 0.838
C -4.094 0.072 0.611
N -5.470 0.171 0.869
C -3.364 1.181 0.188
C -1.994 1.092 -0.003
H 4.583 -0.622 -1.820
H 3.247 -0.078 -2.858
H 4.508 1.061 -2.373
H 4.919 0.013 0.658
H 3.840 1.048 1.619
H 4.864 1.762 0.367
H 2.864 -1.629 0.004
H 0.478 0.782 -0.278
H -1.523 -2.149 0.827
H -3.953 -1.992 1.173
H -5.930 0.878 0.318
H -5.957 -0.706 0.790
H -3.867 2.123 0.013
H -1.446 1.965 -0.333

**CCCN(C)C(=O)CN**

Bonds of each atom but hydrogen, with their lengths:
C1: C2 1.521, H10 1.091, H11 1.089, H12 1.090
C2: C1 1.521, C3 1.527, H13 1.091, H14 1.090
C3: C2 1.527, N4 1.452, H15 1.086, H16 1.092
N4: C3 1.452, C5 1.451, C6 1.359
C5: N4 1.451, H17 1.091, H18 1.085, H19 1.089
C6: N4 1.359, O7 1.223, C8 1.533
O7: C6 1.223
C8: C6 1.533, N9 1.448, H20 1.091, H21 1.090
N9: C8 1.448, H22 1.013, H23 1.013

Double bond: C6=O7

Angles: C1–C2–C3 113°, C2–C3–N4 113°, C3–N4–C5 117°, C3–N4–C6 125°, C5–N4–C6 118°, N4–C6–O7 122°, N4–C6–C8 118°, O7–C6–C8 120°, C6–C8–N9 114°

23
CCCN(C)C(=O)CN
C 0.736 -0.697 -2.031
C 0.556 0.804 -1.864
C -0.303 1.168 -0.655
N 0.263 0.708 0.600
C 1.541 1.278 0.984
C -0.220 -0.327 1.337
O 0.378 -0.759 2.313
C -1.565 -0.937 0.927
N -2.027 -1.983 1.815
H -0.220 -1.190 -2.212
H 1.390 -0.922 -2.872
H 1.178 -1.140 -1.138
H 0.086 1.230 -2.752
H 1.530 1.285 -1.769
H -1.298 0.748 -0.773
H -0.416 2.253 -0.602
H 2.374 0.781 0.484
H 1.669 1.163 2.055
H 1.551 2.334 0.717
H -2.319 -0.150 0.886
H -1.482 -1.343 -0.081
H -1.305 -2.690 1.883
H -2.096 -1.608 2.753